# Geometry (calculated, gas phase, Å, at the energy minimum)

31
C12H15NO3
H 2.1488 -4.7940 2.0944
C -0.0636 1.3336 0.4786
O -0.1854 1.7433 1.6235
H -1.5469 -0.4550 2.2346
N 0.1206 0.0171 0.2021
C -0.4306 2.7235 -3.0459
C 1.0357 -2.1196 0.7191
C -0.1136 2.2534 -0.7000
H -0.6586 2.3799 -4.0447
H 0.4448 -0.2753 -0.7050
H -2.8987 -2.3607 1.3610
O 1.3442 -2.2547 -0.4399
C -0.3962 1.8154 -1.9936
C -1.9426 -2.1130 0.9042
C 0.0967 4.5113 -1.5203
H 0.3221 3.9269 0.5451
H 0.2896 5.5585 -1.3356
H -0.2027 4.7749 -3.6308
C 0.2830 -0.9325 1.2770
C -1.0566 -1.3632 1.8868
O 1.3036 -3.0148 1.6710
H 0.8889 -0.4816 2.0657
H -2.1394 -1.5106 0.0182
C 2.0008 -4.1814 1.2132
H 2.9534 -3.9003 0.7731
H 1.4051 -4.7075 0.4722
H -0.8476 -1.9794 2.7608
H -0.6190 0.7744 -2.1859
H -1.4791 -3.0464 0.5802
C 0.1223 3.6072 -0.4673
C -0.1789 4.0706 -2.8114

Structure: CC[C@H](NC(=O)c1ccccc1)C(=O)OC

37
C14H21NO
H 1.4550 -1.8319 0.3869
H 0.1860 -2.9576 0.8598
C 0.8310 1.6210 1.6306
C 0.5881 2.2742 2.8376
H -0.1964 1.8966 3.4775
C -0.0243 0.4356 1.2995
H 0.1554 -1.2329 -3.0958
H 0.2028 0.8322 -0.6790
C 0.7544 -1.6039 -2.2638
H -3.5115 0.1162 -0.0174
C -2.9658 0.6234 -0.8128
C -0.9791 -0.9230 -0.5336
H -1.5058 -1.3134 0.3398
H 2.9584 4.6884 2.6483
C 2.3649 3.8308 2.3646
H -1.5846 -2.9492 -2.4646
H 1.1460 3.8876 4.1315
O -0.5674 -0.2210 2.1741
C 1.8595 2.0694 0.8019
H 1.4409 -0.8158 -1.9500
C 2.6259 3.1700 1.1700
H 3.4291 3.5044 0.5288
C -0.1160 -2.0753 -1.1006
H 1.3864 -3.4346 -0.3494
C 0.7817 -2.6045 0.0178
H 2.0934 1.5454 -0.1154
H -1.7295 -3.4970 -0.7895
H 1.3584 -2.4326 -2.6351
H -2.5750 -1.1511 -1.9519
H -0.4189 -4.0910 -1.8089
H -1.4909 0.1718 -2.3202
C -2.0067 -0.3386 -1.5015
C 1.3459 3.3799 3.1988
H -3.6905 1.0242 -1.5195
N -0.1448 0.1546 -0.0236
H -2.4346 1.4619 -0.3643
C -1.0215 -3.2140 -1.5706

Structure: CC[C@H](NC(=O)c1ccccc1)C(C)(C)C

28
C11H12F3NO
C 0.7123 3.5979 0.2005
C 0.5282 -2.0990 0.2540
C -0.4920 4.2923 0.2115
H 1.6440 4.1290 0.0688
F 1.9069 -3.8789 0.9565
H -0.2802 -2.4045 0.9181
C 0.3429 -2.7196 -1.1276
C 0.7219 2.2179 0.3690
H -1.1254 -2.8151 -2.7073
H -0.4976 5.3645 0.0769
H -1.8210 -2.7167 -1.0883
C -0.5430 0.0473 0.7399
H -2.6232 4.1485 0.4267
H 1.6686 1.6948 0.3929
H 1.1441 -0.1883 -0.3955
C -1.0105 -2.3632 -1.7242
F 1.9464 -2.0841 2.1442
H 1.1489 -2.3792 -1.7818
C 1.8253 -2.5465 0.9009
C -0.4764 1.5288 0.5537
C -1.6799 2.2316 0.5850
C -1.6878 3.6080 0.4078
O -1.4771 -0.4917 1.3056
N 0.5062 -0.6583 0.2225
H -2.5937 1.6804 0.7530
H -1.1217 -1.2854 -1.8346
F 2.8924 -2.1100 0.2098
H 0.4415 -3.8008 -1.0381

Structure: CC[C@H](NC(=O)c1ccccc1)C(F)(F)F